**Bond dissociation enthalpies (computed, gas phase, 298.15 K, some bonds left out, ±2 kJ/mol)**

**NC(=O)CC(=O)ON=CB(O)O**

| bond | radicals formed | bond dissociation enthalpy (kJ/mol) |
| --- | --- | --- |
| B-O | NC(=O)CC(=O)ON=C[B]O + hydroxyl radical, [OH] | 631.0 |
| O-H | NC(=O)CC(=O)ON=CB([O])O + hydrogen atom, [H] | 494.3 |
| N-H | [NH]C(=O)CC(=O)ON=CB(O)O + hydrogen atom, [H] | 481.3 |
| C-B | [CH]=NOC(=O)CC(N)=O + O[B]O | 472.5 |
| C-N | amino radical, [NH2] + O=[C]CC(=O)ON=CB(O)O | 428.9 |
| C-H | NC(=O)[CH]C(=O)ON=CB(O)O + hydrogen atom, [H] | 390.8 |
| C-C | [CH2]C(N)=O + O=[C]ON=CB(O)O | 374.2 |
| C-C | N[C]=O + [CH2]C(=O)ON=CB(O)O | 352.5 |
| C-O | NC(=O)C[C]=O + [O]N=CB(O)O | 298.4 |
| N-O | NC(=O)CC([O])=O + [N]=CB(O)O | 222.1 |

**NC(=O)CC(=O)ON=C[N+](=O)[O-]**

| bond | radicals formed | bond dissociation enthalpy (kJ/mol) |
| --- | --- | --- |
| N-H | [NH]C(=O)CC(=O)ON=C[N+](=O)[O-] + hydrogen atom, [H] | 478.6 |
| C-H | NC(=O)CC(=O)ON=[C][N+](=O)[O-] + hydrogen atom, [H] | 460.7 |
| C-N | amino radical, [NH2] + O=[C]CC(=O)ON=C[N+](=O)[O-] | 422.9 |
| C-H | NC(=O)[CH]C(=O)ON=C[N+](=O)[O-] + hydrogen atom, [H] | 389.4 |
| C-C | [CH2]C(N)=O + O=[C]ON=C[N+](=O)[O-] | 375.2 |
| C-C | N[C]=O + [CH2]C(=O)ON=C[N+](=O)[O-] | 345.7 |
| C-O | NC(=O)C[C]=O + [O]N=C[N+](=O)[O-] | 290.2 |
| C-N | [CH]=NOC(=O)CC(N)=O + O=[N+][O-] | 234.1 |
| N-O | NC(=O)CC([O])=O + [N]=C[N+](=O)[O-] | 218.2 |